Computed vibrations of C[C@@H]1C[C@@H](F)CO[C@@H](NO)N1, C6H13FN2O2 (isolated molecules, harmonic):

Vibrational wavenumbers, cm⁻¹: 80, 90, 128, 162, 205, 254, 270, 300, 333, 353, 377, 392, 423, 490, 496, 572, 643, 762, 799, 814, 879, 888, 920, 940, 985, 1008, 1026, 1081, 1100, 1125, 1139, 1153, 1164, 1197, 1234, 1269, 1303, 1337, 1339, 1369, 1377, 1385, 1407, 1416, 1419, 1425, 1451, 1478, 1489, 1491, 1505, 1506, 1527, 3002, 3009, 3030, 3036, 3044, 3056, 3096, 3115, 3118, 3121, 3498, 3515, 3837
Zero-point energy: 542.8 kJ/mol
Entropy at 298.15 K (vibrations below 60 cm^-1 counted as 60): 423.5 J/(mol K)
Rotational constants (GHz): 1.534, 0.859, 0.607